# Reaction energies (calculated, gas phase, 298.15 K, from a machine-learned potential, ±2 kJ/mol)

reaction: type | reaction enthalpy (kJ/mol) | ΔG (kJ/mol)
- CC(C)(C)C(O)CC(O)O ⇌ CC(C)(C)C(O)CC=O + water, O: reverse of the hydration of the carbonyl group | 30.7 | -18.3
- CC(C)(C)C(O)CC(=O)O + water, O ⇌ CC(C)(C)C(O)CC=O + hydrogen peroxide, OO: reverse of the oxidation of the C(=O)-H group with hydrogen peroxide | 372.4 | 366.8
- CC(C)(C)C(O)CCO ⇌ CC(C)(C)C(O)CC=O + hydrogen, [H][H]: reverse of the hydrogenation of the C=O bond | 68.3 | 31.9
- CC(C)(C)C(O)CC=NO + water, O ⇌ CC(C)(C)C(O)CC=O + hydroxylamine, NO: reverse of the oxime formation | 51.5 | 45.7
- COC(O)CC(O)C(C)C ⇌ CC(C)C(O)CC=O + methanol, CO: reverse of the addition of methanol to the carbonyl group | 49.8 | -3.9
- CC(C)C(O)C(Cl)C=O + hydrogen chloride, Cl ⇌ CC(C)C(O)CC=O + chlorine, ClCl: reverse of the chlorination of a saturated carbon | 112.0 | 111.5
- CC(C)C(O)CC(O)C#N ⇌ CC(C)C(O)CC=O + hydrogen cyanide, C#N: reverse of the addition of hydrogen cyanide to the carbonyl group | 51.6 | 4.7
- CC(C)(Cl)C(O)CC=O + hydrogen chloride, Cl ⇌ CC(C)C(O)CC=O + chlorine, ClCl: reverse of the chlorination of a saturated carbon | 140.2 | 135.7
- COC(=O)CC=O + hydrogen, [H][H] ⇌ COC(O)CC=O: reverse of the loss of hydrogen from the alcohol | -18.0 | 22.0
- COC(O)C(Cl)C=O + hydrogen chloride, Cl ⇌ COC(O)CC=O + chlorine, ClCl: reverse of the chlorination of a saturated carbon | 112.0 | 110.2
- COC(O)CC(=O)O + water, O ⇌ COC(O)CC=O + hydrogen peroxide, OO: reverse of the oxidation of the C(=O)-H group with hydrogen peroxide | 374.6 | 368.0
- propanal, CCC=O + COCO ⇌ COC(O)CC=O + methane, C: reverse of the exchange of groups with methane | -33.5 | -22.8
- COC=CCC=O + water, O ⇌ COCC(O)CC=O: reverse of the loss of water | -40.1 | 8.2
- CCOC + O=CCCO ⇌ COCC(O)CC=O + methane, C: reverse of the exchange of groups with methane | -26.4 | -17.9
- formaldehyde, C=O + CCC(O)COC ⇌ COCC(O)CC=O + methane, C: reverse of the exchange of groups with methane | -45.6 | -39.8
- CN=CCC(O)COC + water, O ⇌ COCC(O)CC=O + methylamine, CN: reverse of the imine formation with methylamine | 20.1 | 14.2
- O=CCC(O)S(=O)CCl + hydrogen chloride, Cl ⇌ CS(=O)C(O)CC=O + chlorine, ClCl: reverse of the chlorination of a saturated carbon | 95.8 | 93.1
- CS(=O)C(O)(Cl)CC=O + hydrogen chloride, Cl ⇌ CS(=O)C(O)CC=O + chlorine, ClCl: reverse of the chlorination of a saturated carbon | 125.0 | 120.6
- CC(O)S(C)=O + acetaldehyde, CC=O ⇌ CS(=O)C(O)CC=O + methane, C: reverse of the exchange of groups with methane | -8.6 | 0.7
- CS(=O)C(O)CC=NO + water, O ⇌ CS(=O)C(O)CC=O + hydroxylamine, NO: reverse of the oxime formation | 51.8 | 45.2
- CSC(O)CC(O)O ⇌ CSC(O)CC=O + water, O: reverse of the hydration of the carbonyl group | 35.7 | -13.2
- CSC(=O)CC=O + hydrogen, [H][H] ⇌ CSC(O)CC=O: reverse of the loss of hydrogen from the alcohol | -37.5 | 2.0
- CSC(O)(Cl)CC=O + hydrogen chloride, Cl ⇌ CSC(O)CC=O + chlorine, ClCl: reverse of the chlorination of a saturated carbon | 128.7 | 125.2
- CSC(O)CC=NO + water, O ⇌ CSC(O)CC=O + hydroxylamine, NO: reverse of the oxime formation | 52.6 | 45.2